**Geometry and vibrations, computed (isolated molecules, Å, at the energy minimum)**

O=C(O)N(C(=O)O)c1ccccc1, C8H7NO4

20
O=C(O)N(C(=O)O)c1ccccc1 C8H7NO4
H 1.28 0.97 -1.45
C 0.98 -1.07 -2.08
H 0.03 2.64 2.42
H -2.64 2.10 -0.23
O 0.86 2.15 2.65
C -0.45 -1.38 0.29
C -0.30 -2.45 -0.58
O -1.31 2.77 1.46
H -0.99 -1.48 1.22
O 1.90 0.34 1.89
N -0.03 0.96 0.85
H 1.54 -0.95 -3.00
H -0.74 -3.41 -0.33
H 0.53 -3.14 -2.43
C 0.41 -2.30 -1.76
C -1.10 1.80 0.75
C 0.12 -0.15 -0.04
C 1.00 1.12 1.84
O -1.93 1.45 -0.24
C 0.84 0.01 -1.22

Frequencies (harmonic, cm-1): 17, 73, 87, 115, 119, 244, 275, 394, 414, 430, 454, 470, 535, 571, 626, 666, 679, 704, 764, 774, 780, 792, 840, 848, 928, 985, 1006, 1008, 1024, 1051, 1098, 1113, 1175, 1191, 1224, 1242, 1319, 1320, 1350, 1462, 1490, 1506, 1536, 1643, 1650, 1755, 1869, 3188, 3194, 3201, 3208, 3215, 3385, 3789
Zero-point energy: 92.6 kcal/mol
Entropy at 298.15 K (vibrations below 60 cm^-1 counted as 60): 432.3 J/(mol K)
Rotational constants (GHz): 1.446, 0.616, 0.509

O=C(O)N(C(F)F)C1CC1, C5H7F2NO2

17
O=C(O)N(C(F)F)C1CC1 C5H7F2NO2
H -0.85 1.44 -0.61
C -0.62 -1.56 -0.84
C 1.42 -0.37 -1.06
O 1.99 0.83 -0.84
N 0.16 -0.43 -0.50
F -1.79 -1.15 -1.39
O 1.96 -1.27 -1.66
H 0.09 2.32 1.51
H -1.29 -0.46 1.79
H 0.91 0.72 1.81
C -1.25 0.54 1.37
C -0.47 0.72 0.10
F -0.96 -2.27 0.26
H -0.09 -2.19 -1.53
H 2.86 0.76 -1.26
C 0.07 1.25 1.39
H -2.15 1.11 1.46

Frequencies (harmonic, cm-1): 45, 78, 96, 132, 189, 231, 352, 378, 410, 515, 567, 583, 592, 696, 756, 786, 811, 847, 938, 985, 1064, 1070, 1088, 1100, 1129, 1137, 1181, 1204, 1226, 1255, 1343, 1390, 1405, 1447, 1469, 1476, 1518, 1804, 3160, 3169, 3176, 3186, 3252, 3270, 3800
Zero-point energy: 80.5 kcal/mol
Entropy at 298.15 K (vibrations below 60 cm^-1 counted as 60): 404.6 J/(mol K)
Rotational constants (GHz): 1.568, 1.358, 0.872

O=C(O)N(C1CC1)[C@H]1CO1, C6H9NO3

19
O=C(O)N(C1CC1)[C@H]1CO1 C6H9NO3
H -0.99 0.81 1.40
O 2.16 -0.58 -0.24
H -2.64 -1.02 1.20
H 1.71 1.20 -1.26
N -0.05 0.41 -0.47
H -0.67 1.43 -3.28
C 1.36 0.57 -0.46
O -0.04 1.16 -2.60
H -1.87 -1.55 -0.36
C -0.80 0.82 -1.54
H -0.44 -1.41 2.40
H 0.31 -1.93 0.82
H 1.66 0.19 1.68
C -0.75 0.01 0.72
C 2.15 0.46 0.76
C -1.74 -1.11 0.62
O -2.01 0.88 -1.56
H 3.08 1.01 0.84
C -0.44 -1.34 1.32

Frequencies (harmonic, cm-1): 71, 89, 103, 152, 196, 239, 364, 384, 439, 480, 542, 542, 645, 715, 778, 788, 832, 838, 890, 925, 969, 1014, 1068, 1084, 1088, 1107, 1133, 1163, 1167, 1179, 1203, 1221, 1232, 1303, 1364, 1403, 1445, 1472, 1478, 1516, 1538, 1804, 3122, 3151, 3157, 3167, 3217, 3225, 3250, 3262, 3813
Zero-point energy: 96.2 kcal/mol
Entropy at 298.15 K (vibrations below 60 cm^-1 counted as 60): 399.7 J/(mol K)
Rotational constants (GHz): 1.727, 1.385, 0.849

O=C(O)N(C1CC1)[N+](=O)[O-], C4H6N2O4

16
O=C(O)N(C1CC1)[N+](=O)[O-] C4H6N2O4
O 0.19 1.81 -1.51
H 0.83 -1.79 0.82
N -0.67 0.98 -1.36
C 1.27 -0.84 1.09
H 2.75 0.60 0.24
H 0.54 1.26 1.22
O -1.66 -0.81 1.51
C -1.73 -0.45 0.37
C 1.90 -0.03 0.01
H 1.67 -0.79 2.09
C 0.58 0.39 0.59
H -2.60 -0.23 -1.28
N -0.58 0.17 -0.23
H 1.89 -0.43 -0.99
O -1.60 0.77 -2.15
O -2.78 -0.62 -0.40

Frequencies (harmonic, cm-1): 82, 87, 113, 136, 193, 306, 398, 406, 462, 484, 598, 711, 754, 761, 774, 791, 831, 855, 917, 961, 1052, 1075, 1084, 1112, 1126, 1186, 1198, 1229, 1276, 1360, 1408, 1467, 1471, 1515, 1630, 1872, 3158, 3168, 3188, 3249, 3264, 3462
Zero-point energy: 73.1 kcal/mol
Entropy at 298.15 K (vibrations below 60 cm^-1 counted as 60): 391.8 J/(mol K)
Rotational constants (GHz): 1.748, 1.494, 0.869